# Computed effects of one substituent (isolated molecules, 298.15 K, ±0.03 eV)

## Addition of hydrogen cyanide to the carbonyl group with C#N

| substituent | molecule | product | reaction enthalpy (eV) |
| --- | --- | --- | --- |
| cyano | N#Cc1cccc(C(=O)CC(N)=O)c1 | N#Cc1cccc(C(O)(C#N)CC(N)=O)c1 | -0.453 |
| mercapto | NC(=O)CC(=O)c1cccc(S)c1 | N#CC(O)(CC(N)=O)c1cccc(S)c1 | -0.438 |
| aminomethyl | NCc1cccc(C(=O)CC(N)=O)c1 | N#CC(O)(CC(N)=O)c1cccc(CN)c1 | -0.432 |
| methoxycarbonyl | COC(=O)c1cccc(C(=O)CC(N)=O)c1 | COC(=O)c1cccc(C(O)(C#N)CC(N)=O)c1 | -0.393 |
| carbamoyl | NC(=O)CC(=O)c1cccc(C(N)=O)c1 | N#CC(O)(CC(N)=O)c1cccc(C(N)=O)c1 | -0.365 |

## Hydration of the carbonyl group with O

| substituent | molecule | product | reaction enthalpy (eV) |
| --- | --- | --- | --- |
| bromo | N#CC(O)CC(=O)CBr | N#CC(O)CC(O)(O)CBr | -0.349 |
| methoxy | COCC(=O)CC(O)C#N | COCC(O)(O)CC(O)C#N | -0.346 |
| 4-methoxyphenyl | COc1ccc(CC(=O)CC(O)C#N)cc1 | COc1ccc(CC(O)(O)CC(O)C#N)cc1 | -0.295 |
| propargyl | C#CCCC(=O)CC(O)C#N | C#CCCC(O)(O)CC(O)C#N | -0.266 |
| methylthio | CSCC(=O)CC(O)C#N | CSCC(O)(O)CC(O)C#N | -0.206 |